## Isomers, computed (gas phase, 298.15 K)

### C9H16N6O4S (±0.3 kcal/mol)

isomer: ΔH relative to the lowest isomer listed (kcal/mol)
C[C@H](NS(=O)(=O)[C@H]1CCCN1)Oc1ncnn1/C=N\O: 2.6
C[C@H](NS(=O)(=O)[C@H]1CCCN1)Oc1ncnn1/C=N/O: 1.6
C[C@H](NS(=O)(=O)[C@@H]1CCCN1)Oc1ncnn1/C=N\O: 1.4
C[C@H](NS(=O)(=O)[C@@H]1CCCN1)Oc1ncnn1/C=N/O: 0.0

### C15H23N5OS (±0.9 kcal/mol)

C1CN[C@H]2SCN[C@H]3[C@@H](O[C@H]4Cc5nn[nH]c54)CCC[C@@]23C1: 77.2
C(=C/[C@H]1C[C@@]23CCSC[C@@H]2CCC[C@H]3CN1)/Oc1nnn[nH]1: 49.6
COc1cc(/N=C/C(=C\C(C)C)[C@]2(C)CNCS2)nnc1N: 47.2
C=Cc1[nH]nc(CCCc2nnc(COCNC)s2)c1CC: 46.4
CO[C@H]1CC[C@H]2[C@@H](S)[C@H](N[C@H]3Cc4cncnc4CN3)[C@H]2N1: 35.6
C=C[C@]1(C(N)=O)[C@H](/N=C/c2ccn[nH]2)SCN[C@]1(C)C(C)C: 29.8
N[C@H]1CC[C@H]2[C@@H](CNC[C@H]2C(=O)N[C@@H]2Cc3cn[nH]c3C2)S1: 3.3
O=C(N[C@H]1CCCCCN1)N[C@@]12CCS[C@@H]1Nc1[nH]ccc12: 0.0

### C9H17F2P (±0.2 kcal/mol)

CP(C)[C@@H]1CC[C@H](C(F)F)CC1: 1.7
CP(C)[C@@H]1CC[C@@H](C(F)F)CC1: 0.0

### C2H5BO2 (±0.2 kcal/mol)

O=CBCO: 95.1
BCC(=O)O: 64.4
CBC(=O)O: 59.3
O=CCBO: 34.6
C=CB(O)O: 0.0